## Reaction thermochemistry, calculated (gas phase, 298.15 K, ±0.6 to 1.3 kcal/mol)

reaction                                                                                                                                         heat of reaction (kcal/mol)
CN(CN(C)c1c(Cl)cc(F)c2ccnnc12)c1nncc(Br)n1 + chlorine (ClCl) = CN(CN(C)c1c(Cl)c(Cl)c(F)c2ccnnc12)c1nncc(Br)n1 + hydrogen chloride (Cl)           -24.2
CN(CN(C)c1c(Cl)cc(F)c2ccnnc12)c1nncc(Br)n1 + nitric acid (O[N+](=O)[O-]) = CN(CN(C)c1c(Cl)cc(F)c2ccnnc12)c1nnc([N+](=O)[O-])c(Br)n1 + water (O)  -21.1
CN(CN(C)c1c(Cl)cc(F)c2ccnnc12)c1nncc(Br)n1 + chlorine (ClCl) = CN(CN(CCl)c1nncc(Br)n1)c1c(Cl)cc(F)c2ccnnc12 + hydrogen chloride (Cl)             -31.1
CN(CN(C)c1c(Cl)cc(F)c2ccnnc12)c1nncc(Br)n1 + nitric acid (O[N+](=O)[O-]) = CN(CN(C)c1c(Cl)cc(F)c2c([N+](=O)[O-])cnnc12)c1nncc(Br)n1 + water (O)  -20.7
C#CCOC(=O)C(N)N + chlorine (ClCl) = C#CC(Cl)OC(=O)C(N)N + hydrogen chloride (Cl)                                                                 -26.3
C#CCOC(=O)C(N)N + methane (C) = acetylene (C#C) + CCOC(=O)C(N)N                                                                                  2.4
C#CCOC(=O)C(N)N + hydrogen ([H][H]) = C=CCOC(=O)C(N)N                                                                                            -43.1
C#CCOC(=O)C(N)N + methane (C) = C#CCOC(C)=O + NCN                                                                                                3.6
CC(=O)OC1CCC(C(F)(F)F)CC1CO = CC(=O)OC1CCC(C(F)(F)F)CC1C=O + hydrogen ([H][H])                                                                   18.1
CC(=O)OC1CCC(C(F)(F)F)CC1CO + methane (C) = CC(=O)OC1CCC(C)CC1CO + fluoroform (FC(F)F)                                                           8.1
CC(=O)OC1CCC(C(F)(F)F)CC1CO + chlorine (ClCl) = O=C(CCl)OC1CCC(C(F)(F)F)CC1CO + hydrogen chloride (Cl)                                           -23.4
CC(=O)OC1CCC(C(F)(F)F)CC1CO = C=C1CC(C(F)(F)F)CCC1OC(C)=O + water (O)                                                                            8.4